Acidities (computed, gas phase, 298.15 K, ±2 kJ/mol)

**CSC1CCCC(O)O1**

| ion formed | atom | deprotonation enthalpy (kJ/mol) |
| --- | --- | --- |
| CSC1CCCC([O-])O1 | O | 1496.9 |

**C=CCC(C=C)=NO**

| ion formed | atom | deprotonation enthalpy (kJ/mol) |
| --- | --- | --- |
| C=CCC(C=C)=N[O-] | O | 1472.6 |

**CN(C=CCO)CC=O**

| ion formed | atom | deprotonation enthalpy (kJ/mol) |
| --- | --- | --- |
| CN(C=CCO)[CH-]C=O | C | 1464.2 |
| CN(C=CC[O-])CC=O | O | 1550.7 |